Computed bond lengths and angles (gas phase, atoms numbered as in the SMILES, hydrogens last):

C=C[C@@H](OC/C=C/c1ccc(N)cc1)C1CCC1

bond: length (Å)
- C1=C2: 1.332
- C2-C3: 1.499
- C3-O4: 1.424
- O4-C5: 1.424
- C5-C6: 1.495
- C6=C7: 1.339
- C7-C8: 1.465
- C8:C9: 1.397
- C9:C10: 1.388
- C10:C11: 1.394
- C11-N12: 1.395
- C11:C13: 1.399
- C13:C14: 1.384
- C3-C15: 1.516
- C15-C16: 1.548
- C16-C17: 1.546
- C17-C18: 1.546
- C14:C8: 1.400
- C18-C15: 1.546

angle: value (degrees)
- C1-C2-C3: 123.9
- C2-C3-O4: 110.6
- C2-C3-C15: 111.9
- O4-C3-C15: 106.4
- C3-O4-C5: 113.6
- O4-C5-C6: 112.2
- C5-C6-C7: 122.9
- C6-C7-C8: 127.2
- C7-C8-C9: 119.3
- C7-C8-C14: 123.2
- C9-C8-C14: 117.4
- C8-C9-C10: 121.7
- C9-C10-C11: 120.3
- C10-C11-N12: 120.9

C=C[C@@H](OC/C=C\c1ccc(N)cc1)C1CCC1

bond: length (Å)
- C1=C2: 1.333
- C2-C3: 1.499
- C3-O4: 1.428
- O4-C5: 1.425
- C5-C6: 1.499
- C6=C7: 1.340
- C7-C8: 1.473
- C8:C9: 1.397
- C9:C10: 1.388
- C10:C11: 1.396
- C11-N12: 1.396
- C11:C13: 1.397
- C13:C14: 1.386
- C3-C15: 1.508
- C15-C16: 1.544
- C16-C17: 1.545
- C17-C18: 1.545
- C14:C8: 1.398
- C18-C15: 1.543

angle: value (degrees)
- C1-C2-C3: 123.9
- C2-C3-O4: 110.6
- C2-C3-C15: 112.1
- O4-C3-C15: 106.6
- C3-O4-C5: 112.3
- O4-C5-C6: 110.0
- C5-C6-C7: 127.0
- C6-C7-C8: 127.0
- C7-C8-C9: 123.3
- C7-C8-C14: 119.2
- C9-C8-C14: 117.5
- C8-C9-C10: 121.3
- C9-C10-C11: 120.6
- C10-C11-N12: 120.8

C=C[C@@H](OC/C=C/c1ccc(N)cc1)[S@@](C)=O

bond: length (Å)
- C1=C2: 1.332
- C2-C3: 1.488
- C3-O4: 1.398
- O4-C5: 1.435
- C5-C6: 1.491
- C6=C7: 1.339
- C7-C8: 1.463
- C8:C9: 1.396
- C9:C10: 1.387
- C10:C11: 1.395
- C11-N12: 1.393
- C11:C13: 1.399
- C13:C14: 1.383
- C3-S15: 1.858
- S15-C16: 1.794
- S15=O17: 1.485
- C14:C8: 1.400

angle: value (degrees)
- C1-C2-C3: 123.8
- C2-C3-O4: 113.0
- C2-C3-S15: 110.7
- O4-C3-S15: 108.2
- C3-O4-C5: 114.0
- O4-C5-C6: 112.7
- C5-C6-C7: 122.5
- C6-C7-C8: 127.1
- C7-C8-C9: 119.4
- C7-C8-C14: 123.0
- C9-C8-C14: 117.6
- C8-C9-C10: 121.6
- C9-C10-C11: 120.3
- C10-C11-N12: 120.8

C=C[C@@H](OC/C=C\c1ccc(N)cc1)[S@@](C)=O

bond: length (Å)
- C1=C2: 1.332
- C2-C3: 1.486
- C3-O4: 1.398
- O4-C5: 1.436
- C5-C6: 1.495
- C6=C7: 1.340
- C7-C8: 1.472
- C8:C9: 1.399
- C9:C10: 1.385
- C10:C11: 1.397
- C11-N12: 1.394
- C11:C13: 1.396
- C13:C14: 1.387
- C3-S15: 1.859
- S15-C16: 1.793
- S15=O17: 1.486
- C14:C8: 1.397

angle: value (degrees)
- C1-C2-C3: 123.9
- C2-C3-O4: 112.7
- C2-C3-S15: 110.9
- O4-C3-S15: 108.3
- C3-O4-C5: 112.5
- O4-C5-C6: 109.9
- C5-C6-C7: 126.4
- C6-C7-C8: 127.0
- C7-C8-C9: 119.3
- C7-C8-C14: 123.1
- C9-C8-C14: 117.6
- C8-C9-C10: 121.5
- C9-C10-C11: 120.4
- C10-C11-N12: 120.6

C=C[C@@H](OC/C=C\c1ccc(N)cc1)[S@](C)=O

bond: length (Å)
- C1=C2: 1.331
- C2-C3: 1.491
- C3-O4: 1.390
- O4-C5: 1.442
- C5-C6: 1.495
- C6=C7: 1.341
- C7-C8: 1.470
- C8:C9: 1.397
- C9:C10: 1.386
- C10:C11: 1.395
- C11-N12: 1.395
- C11:C13: 1.397
- C13:C14: 1.385
- C3-S15: 1.860
- S15-C16: 1.792
- S15=O17: 1.486
- C14:C8: 1.399

angle: value (degrees)
- C1-C2-C3: 123.8
- C2-C3-O4: 112.2
- C2-C3-S15: 109.1
- O4-C3-S15: 111.1
- C3-O4-C5: 113.1
- O4-C5-C6: 109.4
- C5-C6-C7: 126.7
- C6-C7-C8: 127.4
- C7-C8-C9: 123.2
- C7-C8-C14: 119.2
- C9-C8-C14: 117.6
- C8-C9-C10: 121.3
- C9-C10-C11: 120.6
- C10-C11-N12: 120.6

C=C[C@@H](OC/C=C/c1ccc(N)cc1)[N+](=O)[O-]

bond: length (Å)
- C1=C2: 1.329
- C2-C3: 1.489
- C3-O4: 1.370
- O4-C5: 1.440
- C5-C6: 1.491
- C6=C7: 1.340
- C7-C8: 1.463
- C8:C9: 1.397
- C9:C10: 1.387
- C10:C11: 1.395
- C11-N12: 1.393
- C11:C13: 1.400
- C13:C14: 1.383
- C3-N15: 1.550
- N15=O16: 1.221
- N15-O17: 1.216
- C14:C8: 1.400

angle: value (degrees)
- C1-C2-C3: 122.2
- C2-C3-O4: 109.7
- C2-C3-N15: 107.3
- O4-C3-N15: 109.8
- C3-O4-C5: 114.1
- O4-C5-C6: 112.5
- C5-C6-C7: 122.1
- C6-C7-C8: 127.4
- C7-C8-C9: 119.1
- C7-C8-C14: 123.4
- C9-C8-C14: 117.6
- C8-C9-C10: 121.6
- C9-C10-C11: 120.3
- C10-C11-N12: 120.9